**Electron affinities of radicals (calculated, gas phase, 298.15 K, machine-learned potential, ±2 kJ/mol)**

| radical | anion | electron affinity (kJ/mol) |
| --- | --- | --- |
| Cc1nc2ccc(C[O])cc2[nH]1 | Cc1nc2ccc(C[O-])cc2[nH]1 | 209.4 |
| CC1=Nc2ccc(CO)cc2[N]1 | Cc1nc2ccc(CO)cc2[n-]1 | 311.7 |
| [CH2]C(=O)OC(=C=O)CCCl | [CH2-]C(=O)OC(=C=O)CCCl | 234.6 |
| C=CCOCC=Cc1ccc([NH])cc1 | C=CCOCC=Cc1ccc([NH-])cc1 | 191.3 |